**Conformers, calculated (gas phase, atoms numbered as in the SMILES, hydrogens last, from a machine-learned potential, ±0.004 eV)**

CC(=O)N/C=C(/Cl)C1CC1:

conformer  shape                                                  relative energy (eV)
1          C1-C2-N4-C5 177°; C2-N4-C5-C6 179°; C5-C6-C8-C9 -122°  0.000
2          C1-C2-N4-C5 0°; C2-N4-C5-C6 -178°; C5-C6-C8-C9 52°     0.055
3          C1-C2-N4-C5 -178°; C2-N4-C5-C6 179°; C5-C6-C8-C9 -37°  0.192
4          C1-C2-N4-C5 7°; C2-N4-C5-C6 51°; C5-C6-C8-C9 108°      0.205
5          C1-C2-N4-C5 0°; C2-N4-C5-C6 180°; C5-C6-C8-C9 36°      0.240

OCc1cccc(O)n1:

conformer  shape                                                                                    relative energy (eV)
1          H10-O1-C2-C3 -1°; O1-C2-C3-C4 -179°; C6-C7-O8-H16 -180°; hydrogen bond O1-H···N9 1.99 Å  0.000
2          H10-O1-C2-C3 -70°; O1-C2-C3-C4 -13°; C6-C7-O8-H16 180°                                   0.048
3          H10-O1-C2-C3 -179°; O1-C2-C3-C4 0°; C6-C7-O8-H16 -180°                                   0.055
4          H10-O1-C2-C3 0°; O1-C2-C3-C4 -180°; C6-C7-O8-H16 -1°; hydrogen bond O1-H···N9 1.98 Å     0.171
5          H10-O1-C2-C3 -180°; O1-C2-C3-C4 0°; C6-C7-O8-H16 0°                                      0.256